# Enthalpies of isomers (calculated, gas phase, 298.15 K)

## C15H24N4O (±0.9 kcal/mol)

isomer	enthalpy above the lowest of these (kcal/mol)
ON[C@H]1CCCC[C@@H]2[C@@H]1NCN2CNc1ccccc1	56.7
C[C@H](CC(=O)C1CNC1)c1ccnnc1CCN(C)C	70.7
C[C@H](c1ccnc(C(N)=O)n1)[C@@H]1CCC[C@H](N(C)C)C1	0.0

## C13H18N2O4 (±0.3 kcal/mol)

isomer	enthalpy above the lowest of these (kcal/mol)
C#CC[C@H](CC(=O)CN)[C@](C#N)(CO)O[C@H]1CCO1	1.0
C#CC[C@H](CC(=O)CN)[C@@](C#N)(CO)O[C@H]1CCO1	3.9
C#CC[C@H](CC(=O)CN)[C@](C#N)(CO)O[C@@H]1CCO1	3.5
C#CC[C@H](CC(=O)CN)[C@@](C#N)(CO)O[C@@H]1CCO1	0.0

## C7H8N2O2 (±0.2 kcal/mol)

isomer	enthalpy above the lowest of these (kcal/mol)
N#CC/C=C/C(=O)CC(N)=O	0.0
N#CC/C=C\C(=O)CC(N)=O	2.0

## C4H9BO4Si (±0.5 kcal/mol)

isomer	enthalpy above the lowest of these (kcal/mol)
O=C([SiH3])CCC(=O)B(O)O	27.3
O=C(/C=C(\O)B(O)O)C[SiH3]	9.4
O=C(/C=C\[SiH3])OCB(O)O	18.4
O=C1OC[C@H]([SiH3])[C@H]1B(O)O	0.0

## C9H13N3O (±0.2 kcal/mol)

isomer	enthalpy above the lowest of these (kcal/mol)
O=C[C@H]1CCN[C@@H]1Cc1ncc[nH]1	0.0
O=C[C@H]1CCN[C@H]1Cc1ncc[nH]1	1.2

## C7H10F3NO3 (±0.2 kcal/mol)

isomer	enthalpy above the lowest of these (kcal/mol)
CC(C)/C=N/OC(=O)COC(F)(F)F	0.0
CC(C)/C=N\OC(=O)COC(F)(F)F	0.6